## Vibrations, calculated (gas phase, harmonic)

### C=CO[C@@H](/C=C\OC(C)=O)[C@@H]1CO1, C9H12O4

Harmonic vibrations (cm^-1): 29, 37, 65, 82, 93, 99, 120, 170, 201, 215, 245, 270, 331, 402, 478, 533, 557, 596, 630, 651, 674, 712, 777, 822, 842, 906, 912, 954, 966, 989, 994, 998, 1020, 1063, 1071, 1102, 1117, 1150, 1171, 1179, 1232, 1246, 1257, 1291, 1323, 1358, 1380, 1406, 1419, 1442, 1455, 1480, 1487, 1529, 1680, 1725, 1826, 3053, 3066, 3124, 3132, 3140, 3180, 3185, 3203, 3207, 3230, 3243, 3276
Zero-point energy: 125.5 kcal/mol
Entropy at 298.15 K (vibrations below 60 cm^-1 counted as 60): 495.8 J/(mol K)
Rotational constants (GHz): 1.302, 0.426, 0.368

### C=CO[C@@H](/C=C\OC(C)=O)[C@H]1CO1, C9H12O4

Harmonic vibrations (cm^-1): 15, 29, 62, 75, 79, 104, 118, 167, 200, 212, 261, 278, 334, 406, 438, 524, 591, 597, 632, 644, 672, 709, 780, 807, 829, 900, 921, 954, 964, 970, 996, 997, 1027, 1049, 1072, 1094, 1107, 1167, 1176, 1190, 1232, 1252, 1259, 1290, 1341, 1347, 1364, 1407, 1418, 1446, 1453, 1480, 1487, 1529, 1676, 1732, 1824, 3066, 3067, 3115, 3141, 3153, 3180, 3186, 3206, 3211, 3220, 3244, 3272
Zero-point energy: 125.4 kcal/mol
Entropy at 298.15 K (vibrations below 60 cm^-1 counted as 60): 498.3 J/(mol K)
Rotational constants (GHz): 1.130, 0.437, 0.377

### O=C1N[C@@H](Br)[C@@H]1S, C3H4BrNOS

Harmonic vibrations (cm^-1): 62, 127, 187, 223, 237, 301, 433, 515, 617, 652, 777, 797, 942, 984, 1015, 1058, 1144, 1159, 1236, 1278, 1299, 1372, 1878, 2695, 3131, 3148, 3627
Zero-point energy: 44.2 kcal/mol
Entropy at 298.15 K (vibrations below 60 cm^-1 counted as 60): 374.5 J/(mol K)
Rotational constants (GHz): 2.378, 0.833, 0.663

### OB(O)CC(O)(O)[SiH3], C2H9BO4Si

Harmonic vibrations (cm^-1): 68, 80, 128, 155, 201, 255, 310, 359, 366, 375, 412, 458, 497, 551, 619, 643, 651, 752, 788, 794, 855, 917, 951, 961, 979, 1001, 1034, 1104, 1129, 1216, 1240, 1320, 1366, 1405, 1445, 1463, 2250, 2267, 2275, 3038, 3098, 3721, 3757, 3808, 3848
Zero-point energy: 78.5 kcal/mol
Entropy at 298.15 K (vibrations below 60 cm^-1 counted as 60): 409.4 J/(mol K)
Rotational constants (GHz): 3.198, 0.954, 0.870

### CC(=O)CC[C@@H](O)S(C)(=O)=O, C6H12O4S

Harmonic vibrations (cm^-1): 59, 66, 89, 138, 168, 181, 202, 206, 236, 265, 313, 329, 382, 424, 454, 476, 509, 586, 611, 677, 729, 754, 777, 860, 894, 946, 971, 981, 1020, 1064, 1070, 1155, 1170, 1204, 1227, 1272, 1299, 1340, 1350, 1355, 1389, 1391, 1422, 1457, 1464, 1468, 1474, 1475, 1487, 1490, 1760, 3032, 3047, 3058, 3065, 3068, 3093, 3115, 3121, 3167, 3172, 3184, 3585
Zero-point energy: 116.9 kcal/mol
Entropy at 298.15 K (vibrations below 60 cm^-1 counted as 60): 458.2 J/(mol K)
Rotational constants (GHz): 1.564, 0.734, 0.687

### COC[C@@H](c1nnns1)[C@@]1(NO)CCC[C@H]2CCO[C@@]21OC, C13H22N4O4S

Harmonic vibrations (cm^-1): 37, 47, 65, 70, 85, 102, 113, 128, 134, 149, 183, 187, 192, 202, 212, 234, 239, 253, 282, 290, 299, 324, 344, 348, 355, 362, 398, 432, 469, 516, 548, 568, 580, 614, 621, 641, 664, 692, 730, 750, 789, 822, 854, 891, 898, 908, 930, 935, 962, 968, 991, 999, 1005, 1014, 1036, 1048, 1064, 1077, 1096, 1103, 1130, 1145, 1163, 1169, 1178, 1186, 1190, 1200, 1205, 1214, 1223, 1226, 1234, 1239, 1259, 1275, 1279, 1284, 1301, 1316, 1341, 1350, 1353, 1356, 1371, 1382, 1389, 1393, 1418, 1428, 1470, 1480, 1484, 1486, 1488, 1491, 1499, 1500, 1502, 1506, 1513, 1533, 1535, 1535, 2994, 3023, 3029, 3037, 3047, 3049, 3050, 3054, 3058, 3069, 3069, 3082, 3094, 3100, 3106, 3108, 3112, 3128, 3144, 3149, 3474, 3832
Zero-point energy: 230.0 kcal/mol
Entropy at 298.15 K (vibrations below 60 cm^-1 counted as 60): 631.1 J/(mol K)
Rotational constants (GHz): 0.395, 0.240, 0.201